# Computed reaction energies (isolated molecules, 298.15 K, from a machine-learned potential, ±0.03 eV)

reaction,heat of reaction (eV),Gibbs energy of reaction (eV),log10 K
COC(=O)C=CP + O = CO + O=C(O)C=CP,0.221,0.172,-2.9
COC(=O)C=CP + Br = COC(=O)CC(P)Br,-0.595,-0.146,2.5
CC(=O)OCN=C=S + ClCl = CC(=O)OC(Cl)N=C=S + Cl,-1.162,-1.132,19.1
CC(=O)OCN=C=S + ClCl = O=C(CCl)OCN=C=S + Cl,-0.963,-0.922,15.6
C=Cc1cnccc1N + Cl = CC(Cl)c1cnccc1N,-0.679,-0.208,3.5
C=Cc1cnccc1N + O = CC(O)c1cnccc1N,-0.530,-0.034,0.6
CSN1CCOC(N)C1 + ClCl = NC1CN(SCCl)CCO1 + Cl,-1.151,-1.126,19.0
CSN1CCOC(N)C1 + ClCl = CSN1CCOC(N)(Cl)C1 + Cl,-1.403,-1.370,23.2